# Conformers, calculated (isolated molecules, atoms numbered as in the SMILES, hydrogens last, from a machine-learned potential, ±0.1 kcal/mol)

## CC(=O)NC[C@@H]1O[C@@H](N[C@H](C)n2ncnn2)C[C@@H](C)[C@@H]1NO

| conformer | shape | relative energy (kcal/mol) |
| --- | --- | --- |
| 1 | C1-C2-N4-C5 30°; C2-N4-C5-C6 59°; N4-C5-C6-O7 175°; O7-C8-N9-C10 -75°; C8-N9-C10-C11 179°; C5 on C6 axial; N9 on C8 equatorial; C19 on C18 equatorial; N21 on C20 equatorial; hydrogen bond N4-H···O22 2.23 Å; hydrogen bond O22-H···O3 1.94 Å | 0.00 |
| 2 | C1-C2-N4-C5 174°; C2-N4-C5-C6 126°; N4-C5-C6-O7 69°; O7-C8-N9-C10 -53°; C8-N9-C10-C11 -52°; C5 on C6 axial; N9 on C8 equatorial; C19 on C18 equatorial; N21 on C20 equatorial; hydrogen bond O22-H···O3 1.89 Å | 1.98 |
| 3 | C1-C2-N4-C5 -177°; C2-N4-C5-C6 -133°; N4-C5-C6-O7 -72°; O7-C8-N9-C10 -57°; C8-N9-C10-C11 -103° | 2.45 |
| 4 | C1-C2-N4-C5 -179°; C2-N4-C5-C6 87°; N4-C5-C6-O7 176°; O7-C8-N9-C10 -160°; C8-N9-C10-C11 177° | 4.01 |
| 5 | C1-C2-N4-C5 -176°; C2-N4-C5-C6 177°; N4-C5-C6-O7 -45°; O7-C8-N9-C10 -65°; C8-N9-C10-C11 -67°; C5 on C6 axial; N9 on C8 equatorial; C19 on C18 equatorial; N21 on C20 equatorial | 4.08 |

## Oc1csc(Br)n1

| conformer | shape | relative energy (kcal/mol) |
| --- | --- | --- |
| 1 | H8-O1-C2-C3 179° | 0.00 |
| 2 | H8-O1-C2-C3 0° | 3.17 |

## CC(=O)OCC#Cc1ccc([N+](=O)[O-])cc1

| conformer | shape | relative energy (kcal/mol) |
| --- | --- | --- |
| 1 | C1-C2-O4-C5 -177°; C2-O4-C5-C6 78°; C10-C11-N12-O13 0° | 0.00 |
| 2 | C1-C2-O4-C5 180°; C2-O4-C5-C6 -180°; C10-C11-N12-O13 180° | 0.25 |
| 3 | C1-C2-O4-C5 -180°; C2-O4-C5-C6 180°; C10-C11-N12-O13 -179° | 0.32 |
| 4 | C1-C2-O4-C5 6°; C2-O4-C5-C6 76°; C10-C11-N12-O13 0° | 7.18 |

## CN(C)[C@@H]1Cc2nonc21

| conformer | shape | relative energy (kcal/mol) |
| --- | --- | --- |
| 1 | C1-N2-C4-C5 -175° | 0.00 |
| 2 | C1-N2-C4-C5 163° | 0.33 |
| 3 | C1-N2-C4-C5 -72° | 1.19 |

## Cc1cncc(NC(=O)c2cc(Cl)c(C(F)F)o2)c1

| conformer | shape | relative energy (kcal/mol) |
| --- | --- | --- |
| 1 | C5-C6-N7-C8 -179°; C6-N7-C8-O9 0°; N7-C8-C10-C11 180°; C12-C14-C15-F16 121° | 0.00 |
| 2 | C5-C6-N7-C8 3°; C6-N7-C8-O9 0°; N7-C8-C10-C11 -180°; C12-C14-C15-F16 121° | 1.21 |
| 3 | C5-C6-N7-C8 178°; C6-N7-C8-O9 1°; N7-C8-C10-C11 179°; C12-C14-C15-F16 -58° | 1.73 |
| 4 | C5-C6-N7-C8 -179°; C6-N7-C8-O9 0°; N7-C8-C10-C11 3°; C12-C14-C15-F16 -122° | 4.52 |
| 5 | C5-C6-N7-C8 -179°; C6-N7-C8-O9 0°; N7-C8-C10-C11 -1°; C12-C14-C15-F16 -59° | 4.85 |

## C=C[C@@H](CC)S/C=C/CF

| conformer | shape | relative energy (kcal/mol) |
| --- | --- | --- |
| 1 | C1-C2-C3-C4 127°; C2-C3-C4-C5 -65°; C2-C3-S6-C7 62°; C3-S6-C7-C8 154°; C7-C8-C9-F10 120° | 0.00 |
| 2 | C1-C2-C3-C4 126°; C2-C3-C4-C5 -174°; C2-C3-S6-C7 62°; C3-S6-C7-C8 154°; C7-C8-C9-F10 121° | 0.42 |
| 3 | C1-C2-C3-C4 -11°; C2-C3-C4-C5 -172°; C2-C3-S6-C7 -65°; C3-S6-C7-C8 -147°; C7-C8-C9-F10 -4° | 0.99 |
| 4 | C1-C2-C3-C4 122°; C2-C3-C4-C5 61°; C2-C3-S6-C7 65°; C3-S6-C7-C8 155°; C7-C8-C9-F10 121° | 1.10 |
| 5 | C1-C2-C3-C4 -16°; C2-C3-C4-C5 -68°; C2-C3-S6-C7 -63°; C3-S6-C7-C8 -150°; C7-C8-C9-F10 -122° | 1.19 |